Bonds broken and formed, calculated (isolated molecules, 298.15 K, bond dissociation enthalpies in kJ/mol, machine-learned potential, ±2 kJ/mol)

CSc1cnccc1C(C)C + Cl (hydrogen chloride) -> CSc1cnccc1Cl + CCC (propane); broken C-C in CSc1cnccc1C(C)C 417.8, Cl-H in Cl (hydrogen chloride) 431.1; formed C-Cl in CSc1cnccc1Cl 395.7, C-H in CCC (propane) 411.8; ΔH 848.9 - 807.5 = 41.4 kJ/mol

CSc1cnccc1C(F)(F)F + ClCl (chlorine) -> CSc1c(C(F)(F)F)ccnc1Cl + Cl (hydrogen chloride); broken C-H in CSc1cnccc1C(F)(F)F 441.8, Cl-Cl in ClCl (chlorine) 242.0; formed C-Cl in CSc1c(C(F)(F)F)ccnc1Cl 372.9, H-Cl in Cl (hydrogen chloride) 431.1; ΔH 683.8 - 804.0 = -120.2 kJ/mol

CSc1cnccc1C(N)=O + ClCl (chlorine) -> Cl (hydrogen chloride) + NC(=O)c1ccncc1SCCl; broken H-C in CSc1cnccc1C(N)=O 400.4, Cl-Cl in ClCl (chlorine) 242.0; formed H-Cl in Cl (hydrogen chloride) 431.1, C-Cl in NC(=O)c1ccncc1SCCl 320.2; ΔH 642.4 - 751.3 = -108.9 kJ/mol